Computed reaction enthalpies from bond strengths (gas phase, 298.15 K, bond dissociation enthalpies in kcal/mol, machine-learned potential, ±0.5 kcal/mol):

C=CCC(C=C)N=C=O + chloromethane (CCl) → 1-butene (C=CCC) + C=CC(Cl)N=C=O: ΔH 2.0 kcal/mol
  broken: C-C in C=CCC(C=C)N=C=O 57.2, C-Cl in chloromethane (CCl) 83.6
  formed: C-C in 1-butene (C=CCC) 75.0, C-Cl in C=CC(Cl)N=C=O 63.8

CC(C)COC(=O)C(O)S + chloromethane (CCl) → CSC(O)C(=O)OCC(C)C + hydrogen chloride (Cl): ΔH -6.9 kcal/mol
  broken: S-H in CC(C)COC(=O)C(O)S 88.4, C-Cl in chloromethane (CCl) 83.6
  formed: S-C in CSC(O)C(=O)OCC(C)C 75.9, H-Cl in hydrogen chloride (Cl) 103.0

OCC1=NOCC1 + water (O) → hydrogen peroxide (OO) + CC1=NOCC1: ΔH 59.7 kcal/mol
  broken: O-C in OCC1=NOCC1 79.4, O-H in water (O) 118.6
  formed: O-O in hydrogen peroxide (OO) 50.1, C-H in CC1=NOCC1 88.2